**Conformers (computed, gas phase, atoms numbered as in the SMILES, hydrogens last, from a machine-learned potential, ±0.004 eV)**

NCc1ccc(C=O)cc1:

conformer  shape                                                relative energy (eV)
1          H11-N1-C2-C3 70°; N1-C2-C3-C4 32°; C5-C6-C7-O8 180°  0.000
2          H11-N1-C2-C3 -59°; N1-C2-C3-C4 88°; C5-C6-C7-O8 0°   0.013

NCc1ccc(CN)cc1:

conformer  shape                                                                   relative energy (eV)
1          H11-N1-C2-C3 57°; N1-C2-C3-C4 87°; C5-C6-C7-N8 139°; C6-C7-N8-H19 -65°  0.000
2          H11-N1-C2-C3 59°; N1-C2-C3-C4 97°; C5-C6-C7-N8 -137°; C6-C7-N8-H19 65°  0.001
3          H11-N1-C2-C3 58°; N1-C2-C3-C4 88°; C5-C6-C7-N8 88°; C6-C7-N8-H19 59°    0.001
4          H11-N1-C2-C3 58°; N1-C2-C3-C4 88°; C5-C6-C7-N8 -89°; C6-C7-N8-H19 -58°  0.002
5          H11-N1-C2-C3 -65°; N1-C2-C3-C4 142°; C5-C6-C7-N8 39°; C6-C7-N8-H19 66°  0.003

NCc1ccc(CO)cc1:

conformer  shape                                                                     relative energy (eV)
1          H11-N1-C2-C3 175°; N1-C2-C3-C4 147°; C5-C6-C7-O8 -61°; C6-C7-O8-H19 -51°  0.000
2          H11-N1-C2-C3 -57°; N1-C2-C3-C4 96°; C5-C6-C7-O8 -134°; C6-C7-O8-H19 55°   0.001
3          H11-N1-C2-C3 -178°; N1-C2-C3-C4 43°; C5-C6-C7-O8 169°; C6-C7-O8-H19 176°  0.042
4          H11-N1-C2-C3 -58°; N1-C2-C3-C4 87°; C5-C6-C7-O8 -31°; C6-C7-O8-H19 172°   0.042